Computed bond dissociation enthalpy by substituent (gas phase, 298.15 K, ±2 kJ/mol)

substituent	molecule	product	bond dissociation enthalpy (kJ/mol)
vinyl	C=CCCc1cccc(OC)c1	C=C[CH]Cc1cccc(OC)c1 + [H]	358
ethynyl	C#CCCc1cccc(OC)c1	C#C[CH]Cc1cccc(OC)c1 + [H]	373
phenyl	COc1cccc(CCc2ccccc2)c1	COc1cccc(C[CH]c2ccccc2)c1 + [H]	376
formyl	COc1cccc(CCC=O)c1	COc1cccc(C[CH]C=O)c1 + [H]	378
acetyl	COc1cccc(CCC(C)=O)c1	COc1cccc(C[CH]C(C)=O)c1 + [H]	384
dimethylamino	COc1cccc(CCN(C)C)c1	COc1cccc(C[CH]N(C)C)c1 + [H]	384
amino	COc1cccc(CCN)c1	COc1cccc(C[CH]N)c1 + [H]	385
methylthio	COc1cccc(CCSC)c1	COc1cccc(C[CH]SC)c1 + [H]	390
acetamido	COc1cccc(CCNC(C)=O)c1	COc1cccc(C[CH]NC(C)=O)c1 + [H]	391
cyano	COc1cccc(CCC#N)c1	COc1cccc(C[CH]C#N)c1 + [H]	391
carboxy	COc1cccc(CCC(=O)O)c1	COc1cccc(C[CH]C(=O)O)c1 + [H]	393
methoxycarbonyl	COC(=O)CCc1cccc(OC)c1	COC(=O)[CH]Cc1cccc(OC)c1 + [H]	393
mercapto	COc1cccc(CCS)c1	COc1cccc(C[CH]S)c1 + [H]	393
carbamoyl	COc1cccc(CCC(N)=O)c1	COc1cccc(C[CH]C(N)=O)c1 + [H]	395
methoxy	COCCc1cccc(OC)c1	CO[CH]Cc1cccc(OC)c1 + [H]	397
hydroxy	COc1cccc(CCO)c1	COc1cccc(C[CH]O)c1 + [H]	398
nitro	COc1cccc(CC[N+](=O)[O-])c1	COc1cccc(C[CH][N+](=O)[O-])c1 + [H]	405
cyclopropyl	COc1cccc(CCC2CC2)c1	COc1cccc(C[CH]C2CC2)c1 + [H]	408
chloro	COc1cccc(CCCl)c1	COc1cccc(C[CH]Cl)c1 + [H]	410
acetoxy	COc1cccc(CCOC(C)=O)c1	COc1cccc(C[CH]OC(C)=O)c1 + [H]	411
benzyl	COc1cccc(CCCc2ccccc2)c1	COc1cccc(C[CH]Cc2ccccc2)c1 + [H]	413
methyl	CCCc1cccc(OC)c1	C[CH]Cc1cccc(OC)c1 + [H]	414
bromo	COc1cccc(CCBr)c1	COc1cccc(C[CH]Br)c1 + [H]	415
ethyl	CCCCc1cccc(OC)c1	CC[CH]Cc1cccc(OC)c1 + [H]	415
aminomethyl	COc1cccc(CCCN)c1	COc1cccc(C[CH]CN)c1 + [H]	416
isopropyl	COc1cccc(CCC(C)C)c1	COc1cccc(C[CH]C(C)C)c1 + [H]	416
tert-butyl	COc1cccc(CCC(C)(C)C)c1	COc1cccc(C[CH]C(C)(C)C)c1 + [H]	417
fluoro	COc1cccc(CCF)c1	COc1cccc(C[CH]F)c1 + [H]	418
hydroxymethyl	COc1cccc(CCCO)c1	COc1cccc(C[CH]CO)c1 + [H]	418
methylsulfonyl	COc1cccc(CCS(C)(=O)=O)c1	COc1cccc(C[CH]S(C)(=O)=O)c1 + [H]	420
H	CCc1cccc(OC)c1	[CH2]Cc1cccc(OC)c1 + [H]	425
trifluoromethyl	COc1cccc(CCC(F)(F)F)c1	COc1cccc(C[CH]C(F)(F)F)c1 + [H]	429